## Reaction thermochemistry, calculated (gas phase, 298.15 K, ±4 kJ/mol)

reaction	type	heat of reaction (kJ/mol)
CSc1cc(Cl)nc(SC)c1 + ClCl -> CSc1cc(Cl)nc(SCCl)c1 + Cl	chlorination of a saturated carbon	-107
CSc1cc(Cl)nc(SC)c1 + ClCl -> CSc1cc(Cl)nc(SC)c1Cl + Cl	chlorination of the aromatic ring	-104
CSc1cc(Cl)nc(SC)c1 + ClCl -> CSc1cc(SCCl)cc(Cl)n1 + Cl	chlorination of a saturated carbon	-105
CSc1cc(Cl)nc(SC)c1 + ClCl -> CSc1cc(SC)c(Cl)c(Cl)n1 + Cl	chlorination of the aromatic ring	-96
CSc1cc(Cl)nc(SC)c1 + O[N+](=O)[O-] -> CSc1cc(SC)c([N+](=O)[O-])c(Cl)n1 + O	nitration of the aromatic ring with nitric acid	-78
CSc1cc(Cl)nc(SC)c1 + O[N+](=O)[O-] -> CSc1cc(Cl)nc(SC)c1[N+](=O)[O-] + O	nitration of the aromatic ring with nitric acid	-96
CSc1cc(Cl)nc(SC)c1 + OO -> CSc1cc(S(C)=O)cc(Cl)n1 + O	oxidation of the sulfur atom with hydrogen peroxide	-201
CSc1cc(Cl)nc(SC)c1 + OO -> CSc1cc(Cl)nc(S(C)=O)c1 + O	oxidation of the sulfur atom with hydrogen peroxide	-205
CSc1cc(OC(C)=O)nc(C2CC2)c1 + O -> CC(=O)O + CSc1cc(O)nc(C2CC2)c1	hydrolysis of the C(=O)-O bond	-22
CSc1cc(OC(C)=O)nc(C2CC2)c1 + O[N+](=O)[O-] -> CSc1cc(OC(C)=O)nc(C2CC2)c1[N+](=O)[O-] + O	nitration of the aromatic ring with nitric acid	-89
CSc1cc(OC(C)=O)nc(C2CC2)c1 + ClCl -> CSc1cc(OC(=O)CCl)nc(C2CC2)c1 + Cl	chlorination of a saturated carbon	-95
CSc1cc(OC(C)=O)nc(C2CC2)c1 + ClCl -> CSc1cc(OC(C)=O)nc(C2CC2Cl)c1 + Cl	chlorination of a saturated carbon	-118
CSc1cc(OC(C)=O)nc(C2CC2)c1 + O[N+](=O)[O-] -> CSc1cc(C2CC2)nc(OC(C)=O)c1[N+](=O)[O-] + O	nitration of the aromatic ring with nitric acid	-86
CSc1cc(OC(C)=O)nc(C2CC2)c1 + ClCl -> CSc1cc(C2CC2)nc(OC(C)=O)c1Cl + Cl	chlorination of the aromatic ring	-94
CSc1cc(OC(C)=O)nc(C2CC2)c1 + [H][H] -> CSc1cc(OC(C)=O)nc(C(C)C)c1	opening of the three-membered ring with hydrogen	-148
CSc1cc(OC(C)=O)nc(C2CC2)c1 + [H][H] -> CCCc1cc(SC)cc(OC(C)=O)n1	opening of the three-membered ring with hydrogen	-141
CSc1cc(S)cc(Cc2ccccc2)n1 + O[N+](=O)[O-] -> CSc1cc(S)cc(Cc2ccc([N+](=O)[O-])cc2)n1 + O	nitration of the aromatic ring with nitric acid	-130
CSc1cc(S)cc(Cc2ccccc2)n1 + C -> CSc1cc(S)cc(C)n1 + Cc1ccccc1	exchange of groups with methane	12
CSc1cc(S)cc(Cc2ccccc2)n1 + ClCl -> CSc1cc(S)c(Cl)c(Cc2ccccc2)n1 + Cl	chlorination of the aromatic ring	-119
CSc1cc(S)cc(Cc2ccccc2)n1 + ClCl -> CSc1cc(S)cc(C(Cl)c2ccccc2)n1 + Cl	chlorination of a saturated carbon	-116
CSc1cc(S)cc(Cc2ccccc2)n1 + ClCl -> Sc1cc(Cc2ccccc2)nc(SCCl)c1 + Cl	chlorination of a saturated carbon	-112
CSc1cc(S)cc(Cc2ccccc2)n1 + ClCl -> CSc1cc(S)cc(Cc2ccccc2Cl)n1 + Cl	chlorination of the aromatic ring	-126
CSc1cc(S)cc(Cc2ccccc2)n1 + O[N+](=O)[O-] -> CSc1cc(S)cc(Cc2ccccc2[N+](=O)[O-])n1 + O	nitration of the aromatic ring with nitric acid	-124
CSc1cc(S)cc(Cc2ccccc2)n1 + OO -> CS(=O)c1cc(S)cc(Cc2ccccc2)n1 + O	oxidation of the sulfur atom with hydrogen peroxide	-206
Cc1cc(C#N)nc(-c2ccccc2)c1 + O -> Cc1cc(C(N)=O)nc(-c2ccccc2)c1	addition of water to the C≡N bond	-101
Cc1cc(C#N)nc(-c2ccccc2)c1 + O[N+](=O)[O-] -> Cc1cc(C#N)nc(-c2ccccc2)c1[N+](=O)[O-] + O	nitration of the aromatic ring with nitric acid	-93
Cc1cc(C#N)nc(-c2ccccc2)c1 + O[N+](=O)[O-] -> Cc1cc(C#N)nc(-c2cccc([N+](=O)[O-])c2)c1 + O	nitration of the aromatic ring with nitric acid	-127
Cc1cc(C#N)nc(-c2ccccc2)c1 + ClCl -> Cc1cc(C#N)nc(-c2cccc(Cl)c2)c1 + Cl	chlorination of the aromatic ring	-122
Cc1cc(C#N)nc(-c2ccccc2)c1 + ClCl -> N#Cc1cc(CCl)cc(-c2ccccc2)n1 + Cl	chlorination of a saturated carbon	-105
Cc1cc(C#N)nc(-c2ccccc2)c1 + ClCl -> Cc1cc(C#N)nc(-c2ccccc2Cl)c1 + Cl	chlorination of the aromatic ring	-113
Cc1cc(C(N)=O)cc(C2CC2)n1 + O -> Cc1cc(C(=O)O)cc(C2CC2)n1 + N	hydrolysis of the C(=O)-N bond	2
Cc1cc(C(N)=O)cc(C2CC2)n1 + [H][H] -> CCCc1cc(C(N)=O)cc(C)n1	opening of the three-membered ring with hydrogen	-142
Cc1cc(C(N)=O)cc(C2CC2)n1 + ClCl -> NC(=O)c1cc(CCl)nc(C2CC2)c1 + Cl	chlorination of a saturated carbon	-111
Cc1cc(C(N)=O)cc(C2CC2)n1 + ClCl -> Cc1cc(C(N)=O)c(Cl)c(C2CC2)n1 + Cl	chlorination of the aromatic ring	-107
Cc1cc(C(N)=O)cc(C2CC2)n1 + C -> Cc1cc(C)nc(C2CC2)c1 + NC=O	exchange of groups with methane	37
Cc1cc(C(N)=O)cc(C2CC2)n1 + ClCl -> Cc1nc(C2CC2)cc(C(N)=O)c1Cl + Cl	chlorination of the aromatic ring	-106
Cc1cc(C(N)=O)cc(C2CC2)n1 + O[N+](=O)[O-] -> Cc1cc(C(N)=O)c([N+](=O)[O-])c(C2CC2)n1 + O	nitration of the aromatic ring with nitric acid	-99